A distorted molecule: calculated positions (pm) and forces (nN, ±0.014); atoms in the order of the SMILES, hydrogens last

## N#CC[C@H](O)[C@H](O)CC(N)=O

Energy above the relaxed shape: 50 zJ

| atom | x (pm) | y (pm) | z (pm) | Fx (nN) | Fy (nN) | Fz (nN) |
| --- | --- | --- | --- | --- | --- | --- |
| N1 | 141.1 | 3.3 | 298.7 | 0.016 | 0.013 | 0.008 |
| C2 | 68.6 | -67.4 | 242.8 | -0.043 | -0.025 | -0.027 |
| C3 | -26.1 | -151.7 | 170.1 | -0.152 | -0.296 | 0.613 |
| C4 | -128.9 | -70.5 | 89.6 | 0.675 | -0.987 | 1.068 |
| O5 | -239.7 | -152.9 | 61.2 | 0.199 | 0.189 | -0.144 |
| C6 | -66.5 | -21.0 | -37.0 | -6.228 | 4.427 | -3.675 |
| O7 | -45.6 | -128.6 | -121.7 | 1.030 | -1.665 | -0.064 |
| C8 | 47.3 | 74.5 | -28.0 | 1.625 | -0.214 | 0.673 |
| C9 | 87.2 | 131.0 | -162.7 | -0.223 | -0.218 | -0.144 |
| N10 | 166.2 | 240.5 | -159.0 | -0.019 | -0.002 | 0.132 |
| O11 | 51.6 | 80.2 | -268.2 | 0.042 | -0.013 | 0.048 |
| H12 | -80.9 | -211.9 | 242.3 | 0.072 | -0.074 | 0.079 |
| H13 | 28.2 | -218.9 | 103.8 | -0.009 | -0.016 | -0.012 |
| H14 | -165.4 | 11.9 | 151.1 | 0.113 | 0.091 | -0.216 |
| H15 | -217.2 | -201.1 | -19.2 | -0.034 | -0.002 | -0.033 |
| H16 | -155.9 | 42.0 | -87.5 | 2.543 | -1.633 | 1.618 |
| H17 | -17.8 | -92.7 | -207.1 | -0.017 | 0.228 | 0.103 |
| H18 | 132.2 | 17.5 | 10.0 | 0.564 | 0.381 | 0.025 |
| H19 | 28.4 | 155.3 | 42.9 | -0.135 | -0.167 | -0.011 |
| H20 | 199.0 | 278.2 | -72.1 | -0.006 | -0.009 | -0.036 |
| H21 | 202.3 | 276.5 | -245.4 | -0.012 | -0.009 | -0.008 |